**Conformers, computed (isolated molecules, atoms numbered as in the SMILES, hydrogens last, from a machine-learned potential, ±0.4 kJ/mol)**

CC[C@H]1CCC[C@@H](/N=C(/Cl)[C@]2(COC3CCCCC3)CCO2)C1:

conformer: shape | energy above the lowest (kJ/mol)
- 1: C1-C2-C3-C4 173°; C6-C7-N8-C9 -121°; N8-C9-C11-C12 -77°; C9-C11-C12-O13 -67°; C11-C12-O13-C14 98°; C2 on C3 equatorial; N8 on C7 equatorial; O13 on C14 equatorial | 0.0
- 2: C1-C2-C3-C4 -61°; C6-C7-N8-C9 -165°; N8-C9-C11-C12 -108°; C9-C11-C12-O13 -176°; C11-C12-O13-C14 168°; C2 on C3 equatorial; N8 on C7 equatorial; O13 on C14 equatorial | 7.8
- 3: C1-C2-C3-C4 71°; C6-C7-N8-C9 -111°; N8-C9-C11-C12 -90°; C9-C11-C12-O13 -173°; C11-C12-O13-C14 -161°; C2 on C3 axial; N8 on C7 axial; O13 on C14 equatorial | 13.0
- 4: C1-C2-C3-C4 67°; C6-C7-N8-C9 -109°; N8-C9-C11-C12 68°; C9-C11-C12-O13 39°; C11-C12-O13-C14 72°; C2 on C3 axial; N8 on C7 axial; O13 on C14 equatorial | 21.5
- 5: C1-C2-C3-C4 65°; C6-C7-N8-C9 -118°; N8-C9-C11-C12 -78°; C9-C11-C12-O13 -63°; C11-C12-O13-C14 166°; C2 on C3 axial; N8 on C7 axial; O13 on C14 equatorial | 25.7

CC[C@H]1CCC[C@H](P(C)C)C1:

- 1: C1-C2-C3-C4 173°; C6-C7-P8-C9 69°; C2 on C3 equatorial; P8 on C7 axial | 0.0
- 2: C1-C2-C3-C4 62°; C6-C7-P8-C9 69°; C2 on C3 equatorial; P8 on C7 axial | 0.4
- 3: C1-C2-C3-C4 175°; C6-C7-P8-C9 169°; C2 on C3 axial; P8 on C7 equatorial | 0.8
- 4: C1-C2-C3-C4 -63°; C6-C7-P8-C9 69°; C2 on C3 equatorial; P8 on C7 axial | 4.2
- 5: C1-C2-C3-C4 175°; C6-C7-P8-C9 177°; C2 on C3 axial; P8 on C7 equatorial | 5.1

CC[C@H]1CCC[C@@H](P(C)C)C1:

- 1: C1-C2-C3-C4 174°; C6-C7-P8-C9 -168°; C2 on C3 equatorial; P8 on C7 equatorial | 0.0
- 2: C1-C2-C3-C4 63°; C6-C7-P8-C9 -69°; C2 on C3 equatorial; P8 on C7 equatorial | 0.0
- 3: C1-C2-C3-C4 -63°; C6-C7-P8-C9 -68°; C2 on C3 equatorial; P8 on C7 equatorial | 3.5
- 4: C1-C2-C3-C4 62°; C6-C7-P8-C9 -178°; C2 on C3 equatorial; P8 on C7 equatorial | 4.2
- 5: C1-C2-C3-C4 62°; C6-C7-P8-C9 46°; C2 on C3 equatorial; P8 on C7 equatorial | 4.3